Bond dissociation enthalpy by substituent (computed, gas phase, 298.15 K, from a machine-learned potential, ±0.6 kcal/mol)

substituent: molecule | product | bond dissociation enthalpy (kcal/mol)
methylsulfonyl: CS(=O)(=O)c1ccc([N+](=O)[O-])nn1 | CS(=O)(=O)c1[c]cc([N+](=O)[O-])nn1 + [H] | 115.4
cyclopropyl: O=[N+]([O-])c1ccc(C2CC2)nn1 | O=[N+]([O-])c1c[c]c(C2CC2)nn1 + [H] | 112.3
carboxy: O=C(O)c1ccc([N+](=O)[O-])nn1 | O=C(O)c1[c]cc([N+](=O)[O-])nn1 + [H] | 115.9
phenyl: O=[N+]([O-])c1ccc(-c2ccccc2)nn1 | O=[N+]([O-])c1c[c]c(-c2ccccc2)nn1 + [H] | 111.1
acetoxy: CC(=O)Oc1ccc([N+](=O)[O-])nn1 | CC(=O)Oc1[c]cc([N+](=O)[O-])nn1 + [H] | 113.3
nitro: O=[N+]([O-])c1ccc([N+](=O)[O-])nn1 | O=[N+]([O-])c1[c]cc([N+](=O)[O-])nn1 + [H] | 115.2
acetyl: CC(=O)c1ccc([N+](=O)[O-])nn1 | CC(=O)c1[c]cc([N+](=O)[O-])nn1 + [H] | 115.0
trifluoromethyl: O=[N+]([O-])c1ccc(C(F)(F)F)nn1 | O=[N+]([O-])c1c[c]c(C(F)(F)F)nn1 + [H] | 114.2
chloro: O=[N+]([O-])c1ccc(Cl)nn1 | O=[N+]([O-])c1c[c]c(Cl)nn1 + [H] | 114.0
amino: Nc1ccc([N+](=O)[O-])nn1 | Nc1[c]cc([N+](=O)[O-])nn1 + [H] | 111.9
methylthio: CSc1ccc([N+](=O)[O-])nn1 | CSc1[c]cc([N+](=O)[O-])nn1 + [H] | 112.8
benzyl: O=[N+]([O-])c1ccc(Cc2ccccc2)nn1 | O=[N+]([O-])c1c[c]c(Cc2ccccc2)nn1 + [H] | 112.5
ethyl: CCc1ccc([N+](=O)[O-])nn1 | CCc1[c]cc([N+](=O)[O-])nn1 + [H] | 112.0
dimethylamino: CN(C)c1ccc([N+](=O)[O-])nn1 | CN(C)c1[c]cc([N+](=O)[O-])nn1 + [H] | 110.1
H: O=[N+]([O-])c1cccnn1 | O=[N+]([O-])c1c[c]cnn1 + [H] | 112.8
isopropyl: CC(C)c1ccc([N+](=O)[O-])nn1 | CC(C)c1[c]cc([N+](=O)[O-])nn1 + [H] | 111.7
methoxycarbonyl: COC(=O)c1ccc([N+](=O)[O-])nn1 | COC(=O)c1[c]cc([N+](=O)[O-])nn1 + [H] | 114.8
aminomethyl: NCc1ccc([N+](=O)[O-])nn1 | NCc1[c]cc([N+](=O)[O-])nn1 + [H] | 112.9
acetamido: CC(=O)Nc1ccc([N+](=O)[O-])nn1 | CC(=O)Nc1[c]cc([N+](=O)[O-])nn1 + [H] | 113.6
bromo: O=[N+]([O-])c1ccc(Br)nn1 | O=[N+]([O-])c1c[c]c(Br)nn1 + [H] | 113.8
hydroxy: O=[N+]([O-])c1ccc(O)nn1 | O=[N+]([O-])c1c[c]c(O)nn1 + [H] | 114.4
tert-butyl: CC(C)(C)c1ccc([N+](=O)[O-])nn1 | CC(C)(C)c1[c]cc([N+](=O)[O-])nn1 + [H] | 111.2
fluoro: O=[N+]([O-])c1ccc(F)nn1 | O=[N+]([O-])c1c[c]c(F)nn1 + [H] | 114.6
methoxy: COc1ccc([N+](=O)[O-])nn1 | COc1[c]cc([N+](=O)[O-])nn1 + [H] | 114.1
formyl: O=Cc1ccc([N+](=O)[O-])nn1 | O=Cc1[c]cc([N+](=O)[O-])nn1 + [H] | 115.0
hydroxymethyl: O=[N+]([O-])c1ccc(CO)nn1 | O=[N+]([O-])c1c[c]c(CO)nn1 + [H] | 112.7
ethynyl: C#Cc1ccc([N+](=O)[O-])nn1 | C#Cc1[c]cc([N+](=O)[O-])nn1 + [H] | 113.4
carbamoyl: NC(=O)c1ccc([N+](=O)[O-])nn1 | NC(=O)c1[c]cc([N+](=O)[O-])nn1 + [H] | 115.7
vinyl: C=Cc1ccc([N+](=O)[O-])nn1 | C=Cc1[c]cc([N+](=O)[O-])nn1 + [H] | 111.5
methyl: Cc1ccc([N+](=O)[O-])nn1 | Cc1[c]cc([N+](=O)[O-])nn1 + [H] | 112.0
mercapto: O=[N+]([O-])c1ccc(S)nn1 | O=[N+]([O-])c1c[c]c(S)nn1 + [H] | 112.8
cyano: N#Cc1ccc([N+](=O)[O-])nn1 | N#Cc1[c]cc([N+](=O)[O-])nn1 + [H] | 114.2

tert-butyl: CSCCc1cccc(C(C)(C)C)c1 | CS[CH]Cc1cccc(C(C)(C)C)c1 + [H] | 94.0
chloro: CSCCc1cccc(Cl)c1 | CS[CH]Cc1cccc(Cl)c1 + [H] | 93.1
ethyl: CCc1cccc(CCSC)c1 | CCc1cccc(C[CH]SC)c1 + [H] | 93.4
phenyl: CSCCc1cccc(-c2ccccc2)c1 | CS[CH]Cc1cccc(-c2ccccc2)c1 + [H] | 93.5
H: CSCCc1ccccc1 | CS[CH]Cc1ccccc1 + [H] | 93.3
cyano: CSCCc1cccc(C#N)c1 | CS[CH]Cc1cccc(C#N)c1 + [H] | 92.9
methoxycarbonyl: COC(=O)c1cccc(CCSC)c1 | COC(=O)c1cccc(C[CH]SC)c1 + [H] | 93.3
trifluoromethyl: CSCCc1cccc(C(F)(F)F)c1 | CS[CH]Cc1cccc(C(F)(F)F)c1 + [H] | 93.1
cyclopropyl: CSCCc1cccc(C2CC2)c1 | CS[CH]Cc1cccc(C2CC2)c1 + [H] | 94.7
carboxy: CSCCc1cccc(C(=O)O)c1 | CS[CH]Cc1cccc(C(=O)O)c1 + [H] | 93.2
bromo: CSCCc1cccc(Br)c1 | CS[CH]Cc1cccc(Br)c1 + [H] | 93.1
acetyl: CSCCc1cccc(C(C)=O)c1 | CS[CH]Cc1cccc(C(C)=O)c1 + [H] | 93.1
methylthio: CSCCc1cccc(SC)c1 | CS[CH]Cc1cccc(SC)c1 + [H] | 93.2
mercapto: CSCCc1cccc(S)c1 | CS[CH]Cc1cccc(S)c1 + [H] | 93.4
carbamoyl: CSCCc1cccc(C(N)=O)c1 | CS[CH]Cc1cccc(C(N)=O)c1 + [H] | 93.3
acetamido: CSCCc1cccc(NC(C)=O)c1 | CS[CH]Cc1cccc(NC(C)=O)c1 + [H] | 93.8
isopropyl: CSCCc1cccc(C(C)C)c1 | CS[CH]Cc1cccc(C(C)C)c1 + [H] | 93.8
formyl: CSCCc1cccc(C=O)c1 | CS[CH]Cc1cccc(C=O)c1 + [H] | 93.0
methyl: CSCCc1cccc(C)c1 | CS[CH]Cc1cccc(C)c1 + [H] | 93.3
hydroxymethyl: CSCCc1cccc(CO)c1 | CS[CH]Cc1cccc(CO)c1 + [H] | 93.2
acetoxy: CSCCc1cccc(OC(C)=O)c1 | CS[CH]Cc1cccc(OC(C)=O)c1 + [H] | 93.9
methoxy: COc1cccc(CCSC)c1 | COc1cccc(C[CH]SC)c1 + [H] | 93.2
ethynyl: C#Cc1cccc(CCSC)c1 | C#Cc1cccc(C[CH]SC)c1 + [H] | 93.2
vinyl: C=Cc1cccc(CCSC)c1 | C=Cc1cccc(C[CH]SC)c1 + [H] | 93.5
aminomethyl: CSCCc1cccc(CN)c1 | CS[CH]Cc1cccc(CN)c1 + [H] | 93.6
fluoro: CSCCc1cccc(F)c1 | CS[CH]Cc1cccc(F)c1 + [H] | 93.1
amino: CSCCc1cccc(N)c1 | CS[CH]Cc1cccc(N)c1 + [H] | 93.4
dimethylamino: CSCCc1cccc(N(C)C)c1 | CS[CH]Cc1cccc(N(C)C)c1 + [H] | 93.5
nitro: CSCCc1cccc([N+](=O)[O-])c1 | CS[CH]Cc1cccc([N+](=O)[O-])c1 + [H] | 92.9
benzyl: CSCCc1cccc(Cc2ccccc2)c1 | CS[CH]Cc1cccc(Cc2ccccc2)c1 + [H] | 94.5
hydroxy: CSCCc1cccc(O)c1 | CS[CH]Cc1cccc(O)c1 + [H] | 93.5
methylsulfonyl: CSCCc1cccc(S(C)(=O)=O)c1 | CS[CH]Cc1cccc(S(C)(=O)=O)c1 + [H] | 93.3

hydroxy: O=C(CO)C(O)OC(F)(F)F | O=C([CH]OC(F)(F)F)CO + [OH] | 90.4
H: CC(=O)C(O)OC(F)(F)F | CC(=O)[CH]OC(F)(F)F + [OH] | 92.0
methoxy: COCC(=O)C(O)OC(F)(F)F | COCC(=O)[CH]OC(F)(F)F + [OH] | 91.8
cyanomethyl: N#CCCC(=O)C(O)OC(F)(F)F | N#CCCC(=O)[CH]OC(F)(F)F + [OH] | 90.8
2-furyl: O=C(Cc1ccco1)C(O)OC(F)(F)F | O=C([CH]OC(F)(F)F)Cc1ccco1 + [OH] | 93.1
methyl: CCC(=O)C(O)OC(F)(F)F | CCC(=O)[CH]OC(F)(F)F + [OH] | 93.1